Calculated conformers (gas phase, atoms numbered as in the SMILES, hydrogens last, ±0.1 kcal/mol)

OC[C@@H](CC[C@@H]1CCCC[C@H]2C[C@@H]12)c1cccnc1

conformer,shape,ΔE (kcal/mol)
1,H20-O1-C2-C3 62°; O1-C2-C3-C4 176°; C2-C3-C4-C5 -173°; C3-C4-C5-C6 177°; C4-C5-C6-C7 -177°,0.00
2,H20-O1-C2-C3 -174°; O1-C2-C3-C4 -54°; C2-C3-C4-C5 -57°; C3-C4-C5-C6 -170°; C4-C5-C6-C7 -69°,1.83
3,H20-O1-C2-C3 70°; O1-C2-C3-C4 60°; C2-C3-C4-C5 -173°; C3-C4-C5-C6 179°; C4-C5-C6-C7 -72°,1.86
4,H20-O1-C2-C3 72°; O1-C2-C3-C4 -59°; C2-C3-C4-C5 -163°; C3-C4-C5-C6 -77°; C4-C5-C6-C7 -70°,2.12
5,H20-O1-C2-C3 -62°; O1-C2-C3-C4 179°; C2-C3-C4-C5 -70°; C3-C4-C5-C6 -178°; C4-C5-C6-C7 -178°,2.71

OC[C@@H](CC[C@H]1CCCC[C@@H]2C[C@@H]12)c1cccnc1

conformer,shape,ΔE (kcal/mol)
1,H20-O1-C2-C3 -72°; O1-C2-C3-C4 62°; C2-C3-C4-C5 -178°; C3-C4-C5-C6 177°; C4-C5-C6-C7 59°,0.00
2,H20-O1-C2-C3 172°; O1-C2-C3-C4 172°; C2-C3-C4-C5 -175°; C3-C4-C5-C6 176°; C4-C5-C6-C7 166°,0.03
3,H20-O1-C2-C3 60°; O1-C2-C3-C4 176°; C2-C3-C4-C5 -70°; C3-C4-C5-C6 179°; C4-C5-C6-C7 60°,0.25
4,H20-O1-C2-C3 -64°; O1-C2-C3-C4 177°; C2-C3-C4-C5 -178°; C3-C4-C5-C6 60°; C4-C5-C6-C7 56°,0.89
5,H20-O1-C2-C3 174°; O1-C2-C3-C4 176°; C2-C3-C4-C5 -156°; C3-C4-C5-C6 -61°; C4-C5-C6-C7 171°,1.02

OC[C@@H](CC[C@H]1CCCC[C@@H]2C[C@H]12)c1cccnc1

conformer,shape,ΔE (kcal/mol)
1,H20-O1-C2-C3 62°; O1-C2-C3-C4 175°; C2-C3-C4-C5 -175°; C3-C4-C5-C6 177°; C4-C5-C6-C7 71°,0.00
2,H20-O1-C2-C3 174°; O1-C2-C3-C4 171°; C2-C3-C4-C5 175°; C3-C4-C5-C6 54°; C4-C5-C6-C7 67°,0.40
3,H20-O1-C2-C3 -176°; O1-C2-C3-C4 -53°; C2-C3-C4-C5 -56°; C3-C4-C5-C6 -61°; C4-C5-C6-C7 -179°,0.48
4,H20-O1-C2-C3 176°; O1-C2-C3-C4 61°; C2-C3-C4-C5 -172°; C3-C4-C5-C6 -177°; C4-C5-C6-C7 -55°,1.13
5,H20-O1-C2-C3 -67°; O1-C2-C3-C4 -60°; C2-C3-C4-C5 -66°; C3-C4-C5-C6 -172°; C4-C5-C6-C7 74°,1.16

O[C@@H]([C@H]1Cc2ccccc2CCN1)n1cnc2c1SCC2

conformer,shape,ΔE (kcal/mol)
1,H22-O1-C2-C3 -30°; O1-C2-C3-C4 -67°; O1-C2-N14-C15 -9°; hydrogen bond O1-H···N13 2.13 Å,0.00
2,H22-O1-C2-C3 -29°; O1-C2-C3-C4 -69°; O1-C2-N14-C15 157°; hydrogen bond O1-H···N13 2.13 Å,0.62
3,H22-O1-C2-C3 32°; O1-C2-C3-C4 -178°; O1-C2-N14-C15 120°; hydrogen bond O1-H···N13 2.07 Å,0.85
4,H22-O1-C2-C3 31°; O1-C2-C3-C4 -178°; O1-C2-N14-C15 -52°; hydrogen bond O1-H···N13 2.06 Å,1.26

CSC(=O)CC(=O)C(F)(F)F

conformer,shape,ΔE (kcal/mol)
1,C1-S2-C3-O4 -1°; S2-C3-C5-C6 155°; C3-C5-C6-O7 100°; C5-C6-C8-F9 43°,0.00
2,C1-S2-C3-O4 3°; S2-C3-C5-C6 98°; C3-C5-C6-O7 -7°; C5-C6-C8-F9 -62°,0.05
3,C1-S2-C3-O4 -3°; S2-C3-C5-C6 -95°; C3-C5-C6-O7 -1°; C5-C6-C8-F9 -63°,0.06
4,C1-S2-C3-O4 1°; S2-C3-C5-C6 46°; C3-C5-C6-O7 -102°; C5-C6-C8-F9 -47°,0.52

C=CCC#CCC=O

conformer,shape,ΔE (kcal/mol)
1,C1-C2-C3-C4 0°; C5-C6-C7-O8 0°,0.00
2,C1-C2-C3-C4 0°; C5-C6-C7-O8 137°,0.05
3,C1-C2-C3-C4 0°; C5-C6-C7-O8 -136°,0.06
4,C1-C2-C3-C4 123°; C5-C6-C7-O8 139°,0.60
5,C1-C2-C3-C4 -122°; C5-C6-C7-O8 138°,0.62